Calculated reaction enthalpies from bond strengths (gas phase, 298.15 K, bond dissociation enthalpies in kJ/mol, ±1.9 kJ/mol):

COOC(=O)CCN + [H][H] -> COO + NCCC=O: ΔH 30.3 kJ/mol
  broken: O-C in COOC(=O)CCN 327.1, H-H in [H][H] 435.4
  formed: O-H in COO 357.1, C-H in NCCC=O 375.1